**Effects of one substituent, computed (gas phase, 298.15 K, from a machine-learned potential, ±2 kJ/mol)**

Bond dissociation enthalpy:

substituent	molecule	product	bond dissociation enthalpy (kJ/mol)
hydroxy	CS(=O)(=O)CC(=O)c1cccc(O)c1	CS(=O)(=O)CC(=O)c1c[c]cc(O)c1 + [H]	473
methoxy	COc1cccc(C(=O)CS(C)(=O)=O)c1	COc1c[c]cc(C(=O)CS(C)(=O)=O)c1 + [H]	472
fluoro	CS(=O)(=O)CC(=O)c1cccc(F)c1	CS(=O)(=O)CC(=O)c1c[c]cc(F)c1 + [H]	475
methoxycarbonyl	COC(=O)c1cccc(C(=O)CS(C)(=O)=O)c1	COC(=O)c1c[c]cc(C(=O)CS(C)(=O)=O)c1 + [H]	474
tert-butyl	CC(C)(C)c1cccc(C(=O)CS(C)(=O)=O)c1	CC(C)(C)c1c[c]cc(C(=O)CS(C)(=O)=O)c1 + [H]	471
carboxy	CS(=O)(=O)CC(=O)c1cccc(C(=O)O)c1	CS(=O)(=O)CC(=O)c1c[c]cc(C(=O)O)c1 + [H]	474
mercapto	CS(=O)(=O)CC(=O)c1cccc(S)c1	CS(=O)(=O)CC(=O)c1c[c]cc(S)c1 + [H]	473
nitro	CS(=O)(=O)CC(=O)c1cccc([N+](=O)[O-])c1	CS(=O)(=O)CC(=O)c1c[c]cc([N+](=O)[O-])c1 + [H]	477

substituent	molecule	product	bond dissociation enthalpy (kJ/mol)
dimethylamino	CN(C)c1cccc(C(=O)Cc2ccccc2)c1	CN(C)c1cccc([C]=O)c1 + [CH2]c1ccccc1	300
fluoro	O=C(Cc1ccccc1)c1cccc(F)c1	O=[C]c1cccc(F)c1 + [CH2]c1ccccc1	302
aminomethyl	NCc1cccc(C(=O)Cc2ccccc2)c1	NCc1cccc([C]=O)c1 + [CH2]c1ccccc1	302
bromo	O=C(Cc1ccccc1)c1cccc(Br)c1	O=[C]c1cccc(Br)c1 + [CH2]c1ccccc1	303
chloro	O=C(Cc1ccccc1)c1cccc(Cl)c1	O=[C]c1cccc(Cl)c1 + [CH2]c1ccccc1	303
cyano	N#Cc1cccc(C(=O)Cc2ccccc2)c1	N#Cc1cccc([C]=O)c1 + [CH2]c1ccccc1	306
ethyl	CCc1cccc(C(=O)Cc2ccccc2)c1	CCc1cccc([C]=O)c1 + [CH2]c1ccccc1	301
acetyl	CC(=O)c1cccc(C(=O)Cc2ccccc2)c1	CC(=O)c1cccc([C]=O)c1 + [CH2]c1ccccc1	304

Proton affinity:

substituent	molecule	product	proton affinity (kJ/mol)
carboxy	CC(C)COCC(=O)O	CC(C)C[OH+]CC(=O)O	833
methylthio	CSCOCC(C)C	CSC[OH+]CC(C)C	829
4-nitrophenyl	CC(C)COCc1ccc([N+](=O)[O-])cc1	CC(C)C[OH+]Cc1ccc([N+](=O)[O-])cc1	815
H	COCC(C)C	C[OH+]CC(C)C	820
mercapto	CC(C)COCS	CC(C)C[OH+]CS	815
trifluoromethyl	CC(C)COCC(F)(F)F	CC(C)C[OH+]CC(F)(F)F	775
benzyl	CC(C)COCCc1ccccc1	CC(C)C[OH+]CCc1ccccc1	867
vinyl	C=CCOCC(C)C	C=CC[OH+]CC(C)C	836